# Tautomers, calculated (gas phase, 298.15 K, machine-learned potential, ±0.014 eV)

| tautomer A | tautomer B | ΔH (A to B) (eV) | ΔG (A to B) (eV) | B at equilibrium (%) |
| --- | --- | --- | --- | --- |
| CC#CCCC=[N+]([O-])O | CC#CCCC[N+](=O)[O-] | -0.517 | -0.502 | >99 |
| C=C(O)CCCF | CC(=O)CCCF | -0.524 | -0.555 | >99 |
| CC(O)=CCCF | CC(=O)CCCF | -0.430 | -0.473 | >99 |